## Bonds broken and formed, calculated (isolated molecules, 298.15 K, bond dissociation enthalpies in kJ/mol, from a machine-learned potential, ±2 kJ/mol)

Cc1cc(N)n[nH]1 + OO -> CO + Nc1cc(O)[nH]n1
Broken: C-C in Cc1cc(N)n[nH]1 463.4, O-O in OO 209.5
Formed: C-O in CO 384.1, C-O in Nc1cc(O)[nH]n1 483.9
ΔH = 672.9 - 868.0 = -195.1 kJ/mol